## Conformers, computed (isolated molecules, atoms numbered as in the SMILES, hydrogens last, ±0.4 kJ/mol)

### CC(=O)/C=N\C(=O)CC1CC1

conformer: shape | ΔE (kJ/mol)
1: C1-C2-C4-N5 161°; C4-N5-C6-O7 -85°; N5-C6-C8-C9 -174°; C6-C8-C9-C10 155° | 0.0
2: C1-C2-C4-N5 163°; C4-N5-C6-O7 -86°; N5-C6-C8-C9 -177°; C6-C8-C9-C10 -87° | 2.0
3: C1-C2-C4-N5 160°; C4-N5-C6-O7 -86°; N5-C6-C8-C9 107°; C6-C8-C9-C10 -84° | 3.3

### C=CC[C@H]1N[C@@H]1CCO

1: C1-C2-C3-C4 -5°; C2-C3-C4-N5 76°; N5-C6-C7-C8 -28°; C6-C7-C8-O9 67°; C7-C8-O9-H22 -56°; hydrogen bond O9-H···N5 2.00 Å | 0.0
2: C1-C2-C3-C4 -117°; C2-C3-C4-N5 -159°; N5-C6-C7-C8 63°; C6-C7-C8-O9 -70°; C7-C8-O9-H22 36°; hydrogen bond O9-H···N5 2.03 Å | 3.1
3: C1-C2-C3-C4 -120°; C2-C3-C4-N5 71°; N5-C6-C7-C8 62°; C6-C7-C8-O9 -70°; C7-C8-O9-H22 38°; hydrogen bond O9-H···N5 2.02 Å | 3.4
4: C1-C2-C3-C4 -122°; C2-C3-C4-N5 -40°; N5-C6-C7-C8 78°; C6-C7-C8-O9 -61°; C7-C8-O9-H22 62° | 8.8
5: C1-C2-C3-C4 -107°; C2-C3-C4-N5 -148°; N5-C6-C7-C8 -157°; C6-C7-C8-O9 68°; C7-C8-O9-H22 -61° | 9.1

### CCOCSC1CCOCC1

1: C1-C2-O3-C4 176°; C2-O3-C4-S5 69°; O3-C4-S5-C6 62°; C4-S5-C6-C7 75°; S5 on C6 axial | 0.0
2: C1-C2-O3-C4 175°; C2-O3-C4-S5 67°; O3-C4-S5-C6 -103°; C4-S5-C6-C7 164°; S5 on C6 equatorial | 4.5
3: C1-C2-O3-C4 -77°; C2-O3-C4-S5 -67°; O3-C4-S5-C6 -61°; C4-S5-C6-C7 -47°; S5 on C6 equatorial | 4.9
4: C1-C2-O3-C4 -175°; C2-O3-C4-S5 -67°; O3-C4-S5-C6 101°; C4-S5-C6-C7 79°; S5 on C6 axial | 7.8
5: C1-C2-O3-C4 72°; C2-O3-C4-S5 173°; O3-C4-S5-C6 -61°; C4-S5-C6-C7 177°; S5 on C6 equatorial | 9.5

### N#Cc1ccc(C2=CCC[C@H]2F)cc1

1: C5-C6-C7-C8 25° | 0.0
2: C5-C6-C7-C8 -16° | 3.2

### Cc1cc(OC(F)(F)F)sc1[Si](C)(C)C

1: C3-C4-O5-C6 -84°; C4-O5-C6-F7 -179°; S10-C11-Si12-C13 -121° | 0.0
2: C3-C4-O5-C6 0°; C4-O5-C6-F7 -180°; S10-C11-Si12-C13 -120° | 3.2

### CC/C=C/Cc1ccc(N)cc1

1: C1-C2-C3-C4 -119°; C3-C4-C5-C6 0°; C4-C5-C6-C7 -89°; C8-C9-N10-H24 -156° | 0.0
2: C1-C2-C3-C4 -119°; C3-C4-C5-C6 -118°; C4-C5-C6-C7 62°; C8-C9-N10-H24 -156° | 0.0
3: C1-C2-C3-C4 -117°; C3-C4-C5-C6 120°; C4-C5-C6-C7 -60°; C8-C9-N10-H24 -156° | 0.4
4: C1-C2-C3-C4 121°; C3-C4-C5-C6 -117°; C4-C5-C6-C7 58°; C8-C9-N10-H24 -27° | 0.4
5: C1-C2-C3-C4 0°; C3-C4-C5-C6 120°; C4-C5-C6-C7 118°; C8-C9-N10-H24 -27° | 0.9